Computed bonds broken and formed (isolated molecules, 298.15 K, bond dissociation enthalpies in kJ/mol, ±3 kJ/mol)

CCc1ccc2ccc(-c3ccccc3)nc2c1 + CCl -> Cc1ccccc1 + CCc1ccc2ccc(Cl)nc2c1; broken C-C in CCc1ccc2ccc(-c3ccccc3)nc2c1 473.8, C-Cl in CCl 349.7; formed C-C in Cc1ccccc1 431.1, C-Cl in CCc1ccc2ccc(Cl)nc2c1 386.8; ΔH 823.5 - 817.9 = 5.6 kJ/mol